Geometry (computed, isolated molecules, Å, at the energy minimum):

c1cc(NC[C@]23COCC[C@@H]2CCS3)co1, C12H17NO2S

33
c1cc(NC[C@]23COCC[C@@H]2CCS3)co1 C12H17NO2S
C -0.437 -3.333 0.198
N -0.765 -1.217 -1.064
O -0.808 -4.644 0.043
C -1.703 -3.477 -1.637
H -2.247 -3.236 -2.533
H -1.957 -5.668 -1.332
H 0.718 2.883 0.250
H 2.094 2.140 2.156
C -0.951 -2.576 -0.810
C 0.096 0.986 -0.424
H -0.629 2.945 2.285
H 1.613 0.468 1.874
H -1.612 -0.774 -1.395
H -2.846 2.150 0.859
H 0.195 -3.119 1.038
H 3.072 2.337 -0.059
C 0.485 1.922 0.727
H -0.803 -0.474 0.918
O 2.424 0.521 -0.785
H -1.924 3.588 0.411
S -1.426 1.761 -1.065
C 1.250 1.001 -1.424
H 3.743 0.876 0.687
C 1.761 1.435 1.391
C -0.175 -0.456 0.018
H -1.032 1.242 2.109
H 1.064 0.332 -2.260
C -1.577 -4.699 -1.068
C -0.766 2.144 1.558
C -1.868 2.512 0.555
H 1.402 2.022 -1.791
H 0.779 -0.923 0.266
C 2.831 1.330 0.306

Rotational constants (GHz): 0.788, 0.293, 0.255

c1cc(NC[C@H]2CN[C@H]3CCC[C@]34CCCCCC[C@H]24)ncn1, C19H30N4

53
c1cc(NC[C@H]2CN[C@H]3CCC[C@]34CCCCCC[C@H]24)ncn1 C19H30N4
C -4.742 -2.747 2.440
H 1.645 -0.356 1.337
H 0.645 3.169 2.029
C -2.517 -1.964 2.200
H -1.501 -0.923 -2.744
C 2.743 2.172 -1.516
H 1.119 1.559 2.493
H 0.369 2.300 -2.499
H 2.652 0.267 -2.395
H 0.187 -2.956 -1.513
H 1.314 3.481 -0.566
H -0.909 0.011 -0.234
H -0.421 -1.635 -3.949
C 0.741 0.394 -1.435
H 0.281 -1.792 2.702
C -0.092 1.689 0.710
H -1.072 1.470 -1.942
C 2.385 2.457 1.004
H 1.486 -1.335 -2.527
C 0.108 0.352 -0.023
N 0.142 -2.042 -1.079
H -3.592 -1.604 5.230
H 0.696 0.575 -4.255
C 1.009 2.220 1.630
C -0.079 1.317 -2.371
N -1.412 -1.719 1.469
C 2.251 0.721 -1.485
H 2.473 2.627 -2.472
C -3.663 -2.548 1.618
N -4.749 -2.416 3.747
C -0.233 0.547 -3.680
C 1.073 -1.980 0.048
H -5.653 -3.188 2.054
H 3.835 2.112 -1.519
H 2.971 3.984 -0.418
C -3.619 -1.879 4.183
H -1.026 0.940 -4.314
H 0.960 -2.878 0.658
C 0.532 -1.039 -2.072
H -1.393 -1.971 0.491
H 2.931 1.514 0.939
H -0.987 1.588 1.330
C -0.220 -1.102 2.016
H 2.745 0.190 -0.668
C -0.500 -0.867 -3.180
H 2.114 -1.945 -0.295
C 0.729 -0.732 0.877
H -0.351 2.450 -0.028
H -3.686 -2.819 0.572
H -0.502 -0.228 2.602
H 2.961 3.082 1.688
N -2.500 -1.632 3.497
C 2.322 3.107 -0.383

Rotational constants (GHz): 0.458, 0.156, 0.134

c1cc(NC[C@H]2CN[C@H]3CCC[C@]34CCCCCC[C@@H]24)ncn1, C19H30N4

53
c1cc(NC[C@H]2CN[C@H]3CCC[C@]34CCCCCC[C@@H]24)ncn1 C19H30N4
H -1.650 0.466 4.989
H 2.183 -3.435 0.285
C 2.017 -2.663 1.036
H 1.585 -1.323 3.091
C 2.026 -0.242 0.600
H -2.511 0.082 -5.286
N 0.139 -2.293 -0.458
H -1.350 -0.110 1.465
H -0.040 1.130 4.841
C -0.353 2.310 2.312
H -1.258 2.129 0.390
C -1.088 1.142 -6.493
H 0.583 -0.256 -1.989
H -1.540 -2.052 -1.653
H -0.101 -2.627 1.621
C -0.393 1.700 0.907
H -1.961 -0.305 -2.958
H 0.485 2.038 0.353
H 1.679 2.446 -5.465
C -0.777 0.788 -4.170
C -0.530 0.180 0.801
C 0.736 1.915 -5.430
N -1.179 0.324 -2.962
H 0.645 2.222 2.743
C 0.892 -0.531 2.805
H -1.911 -2.077 0.076
C -0.859 0.685 4.267
H 0.009 1.367 -1.631
C -0.309 0.340 -1.795
C -1.385 1.747 3.299
H 1.881 -0.089 -0.467
C 0.697 -0.624 1.272
H 0.154 -3.275 -0.698
H -1.646 1.037 -7.415
H -1.766 2.567 3.910
H 3.628 -1.594 -0.008
H 2.182 -3.127 2.008
C -0.361 -0.641 3.690
C -1.181 -1.731 -0.673
H -2.250 1.360 2.752
H -0.129 -1.287 4.539
C -1.071 -0.213 -0.594
H -0.524 3.381 2.193
N 0.387 1.443 -4.230
C 0.586 -2.126 0.920
C -1.568 0.610 -5.323
H -1.170 -1.146 3.156
H 1.412 0.397 3.042
C 2.951 -1.448 0.831
N 0.079 1.811 -6.576
H 2.437 0.680 1.012
H 3.569 -1.294 1.715
H -2.081 0.211 -0.644

Rotational constants (GHz): 0.483, 0.134, 0.122